# Bond lengths and angles, computed (gas phase, atoms numbered as in the SMILES, hydrogens last)

## COC(=O)[C@@H]1CS[C@@H](C#N)O[C@@H]1C[C@@H]1C[C@H](C(C)=O)[C@@H]([N+](=O)[O-])C1

bond	length (Å)
C1-O2	1.433
O2-C3	1.343
C3=O4	1.202
C3-C5	1.519
C5-C6	1.531
C6-S7	1.808
S7-C8	1.818
C8-C9	1.478
C9#N10	1.157
C8-O11	1.397
O11-C12	1.431
C12-C13	1.515
C13-C14	1.522
C14-C15	1.539
C15-C16	1.557
C16-C17	1.517
C17-C18	1.505
C17=O19	1.212
C16-C20	1.523
C20-N21	1.507
N21=O22	1.224
N21-O23	1.219
C20-C24	1.525
C12-C5	1.530
C24-C14	1.530

angle	value (degrees)
C1-O2-C3	114.4
O2-C3-O4	123.3
O2-C3-C5	110.2
O4-C3-C5	126.5
C3-C5-C6	111.1
C3-C5-C12	114.2
C6-C5-C12	109.9
C5-C6-S7	110.4
C6-S7-C8	95.4
S7-C8-C9	109.8
S7-C8-O11	113.7
C9-C8-O11	110.8
C8-C9-N10	176.7
C8-O11-C12	114.5

## COC(=O)[C@@H]1CS[C@@H](C#N)O[C@H]1C[C@@H]1C[C@@H]([N+](=O)[O-])[C@H](C(C)=O)C1

bond	length (Å)
C1-O2	1.439
O2-C3	1.342
C3=O4	1.203
C3-C5	1.514
C5-C6	1.530
C6-S7	1.807
S7-C8	1.818
C8-C9	1.464
C9#N10	1.155
C8-O11	1.400
O11-C12	1.428
C12-C13	1.513
C13-C14	1.530
C14-C15	1.529
C15-C16	1.527
C16-N17	1.499
N17=O18	1.221
N17-O19	1.222
C16-C20	1.528
C20-C21	1.520
C21-C22	1.504
C21=O23	1.213
C20-C24	1.560
C12-C5	1.532
C24-C14	1.535

angle	value (degrees)
C1-O2-C3	114.7
O2-C3-O4	124.1
O2-C3-C5	111.4
O4-C3-C5	124.6
C3-C5-C6	109.2
C3-C5-C12	111.0
C6-C5-C12	111.4
C5-C6-S7	111.3
C6-S7-C8	94.3
S7-C8-C9	108.4
S7-C8-O11	113.2
C9-C8-O11	108.3
C8-C9-N10	179.1
C8-O11-C12	112.4

## COC(=O)[C@@H]1CS[C@@H](C(C)C)C1

bond	length (Å)
C1-O2	1.432
O2-C3	1.341
C3=O4	1.205
C3-C5	1.516
C5-C6	1.526
C6-S7	1.818
S7-C8	1.841
C8-C9	1.526
C9-C10	1.523
C9-C11	1.526
C8-C12	1.530
C12-C5	1.521

angle	value (degrees)
C1-O2-C3	114.4
O2-C3-O4	123.3
O2-C3-C5	111.4
O4-C3-C5	125.2
C3-C5-C6	111.9
C3-C5-C12	110.9
C6-C5-C12	105.5
C5-C6-S7	105.0
C6-S7-C8	94.6
S7-C8-C9	112.1
S7-C8-C12	105.6
C9-C8-C12	114.1
C8-C9-C10	111.1
C8-C9-C11	110.3

## COC(=O)[C@@H]1CS[C@](CO)(Cc2coc(Cl)n2)[C@@H]1CNB(O)O

bond	length (Å)
C1-O2	1.433
O2-C3	1.337
C3=O4	1.208
C3-C5	1.510
C5-C6	1.533
C6-S7	1.825
S7-C8	1.834
C8-C9	1.551
C9-O10	1.406
C8-C11	1.542
C11-C12	1.492
C12:C13	1.349
C13:O14	1.374
O14:C15	1.337
C15-Cl16	1.688
C15:N17	1.286
C8-C18	1.536
C18-C19	1.534
C19-N20	1.451
N20-B21	1.404
B21-O22	1.380
B21-O23	1.382
C18-C5	1.543
N17:C12	1.399

angle	value (degrees)
C1-O2-C3	114.8
O2-C3-O4	123.6
O2-C3-C5	110.9
O4-C3-C5	125.5
C3-C5-C6	111.7
C3-C5-C18	112.7
C6-C5-C18	107.8
C5-C6-S7	107.5
C6-S7-C8	93.3
S7-C8-C9	106.7
S7-C8-C11	107.0
S7-C8-C18	104.2
C9-C8-C11	111.6
C9-C8-C18	111.2

## COC(=O)[C@@H]1CS[C@@H](F)[C@@H]1Br

bond	length (Å)
C1-O2	1.434
O2-C3	1.339
C3=O4	1.202
C3-C5	1.510
C5-C6	1.521
C6-S7	1.823
S7-C8	1.796
C8-F9	1.392
C8-C10	1.518
C10-Br11	1.944
C10-C5	1.523

angle	value (degrees)
C1-O2-C3	114.5
O2-C3-O4	124.3
O2-C3-C5	110.7
O4-C3-C5	125.0
C3-C5-C6	112.7
C3-C5-C10	114.0
C6-C5-C10	107.2
C5-C6-S7	105.8
C6-S7-C8	94.4
S7-C8-F9	111.2
S7-C8-C10	107.1
F9-C8-C10	106.6
C8-C10-Br11	109.6
C8-C10-C5	105.5

## COC(=O)[C@@H]1CS[C@H](F)[C@@H]1Br

bond	length (Å)
C1-O2	1.434
O2-C3	1.339
C3=O4	1.202
C3-C5	1.511
C5-C6	1.522
C6-S7	1.818
S7-C8	1.819
C8-F9	1.370
C8-C10	1.526
C10-Br11	1.943
C10-C5	1.522

angle	value (degrees)
C1-O2-C3	114.5
O2-C3-O4	124.4
O2-C3-C5	110.8
O4-C3-C5	124.7
C3-C5-C6	112.8
C3-C5-C10	113.9
C6-C5-C10	106.8
C5-C6-S7	104.8
C6-S7-C8	94.2
S7-C8-F9	111.4
S7-C8-C10	107.4
F9-C8-C10	112.6
C8-C10-Br11	110.8
C8-C10-C5	105.7